# Computed bond dissociation enthalpy by substituent (isolated molecules, 298.15 K, ±2 kJ/mol)

substituent	molecule	product	bond dissociation enthalpy (kJ/mol)
hydroxymethyl	CC(=O)OC(C)CCCO	C[C](CCCO)OC(C)=O + [H]	413.2
ethyl	CCCCC(C)OC(C)=O	CCCC[C](C)OC(C)=O + [H]	415.2
aminomethyl	CC(=O)OC(C)CCCN	C[C](CCCN)OC(C)=O + [H]	416.3
phenyl	CC(=O)OC(C)CCc1ccccc1	C[C](CCc1ccccc1)OC(C)=O + [H]	416.7
H	CCC(C)OC(C)=O	CC[C](C)OC(C)=O + [H]	416.8
mercapto	CC(=O)OC(C)CCS	C[C](CCS)OC(C)=O + [H]	416.9
trifluoromethyl	CC(=O)OC(C)CCC(F)(F)F	C[C](CCC(F)(F)F)OC(C)=O + [H]	417.1
methylsulfonyl	CC(=O)OC(C)CCS(C)(=O)=O	C[C](CCS(C)(=O)=O)OC(C)=O + [H]	417.1
tert-butyl	CC(=O)OC(C)CCC(C)(C)C	C[C](CCC(C)(C)C)OC(C)=O + [H]	417.2
acetyl	CC(=O)CCC(C)OC(C)=O	C[C](CCC(C)=O)OC(C)=O + [H]	417.3
methoxy	COCCC(C)OC(C)=O	COCC[C](C)OC(C)=O + [H]	417.4
vinyl	C=CCCC(C)OC(C)=O	C=CCC[C](C)OC(C)=O + [H]	418.2

substituent	molecule	product	bond dissociation enthalpy (kJ/mol)
2-thienyl	COC(=O)Cc1cccs1	COC(=O)[CH]c1cccs1 + [H]	334.2
amino	COC(=O)CN	COC(=O)[CH]N + [H]	338.4
4-chlorophenyl	COC(=O)Cc1ccc(Cl)cc1	COC(=O)[CH]c1ccc(Cl)cc1 + [H]	350.8
4-fluorophenyl	COC(=O)Cc1ccc(F)cc1	COC(=O)[CH]c1ccc(F)cc1 + [H]	351.1
phenyl	COC(=O)Cc1ccccc1	COC(=O)[CH]c1ccccc1 + [H]	352.3
4-cyanophenyl	COC(=O)Cc1ccc(C#N)cc1	COC(=O)[CH]c1ccc(C#N)cc1 + [H]	352.5
methoxy	COCC(=O)OC	CO[CH]C(=O)OC + [H]	366.8
2-hydroxyethyl	COC(=O)CCCO	COC(=O)[CH]CCO + [H]	393.6
allyl	C=CCCC(=O)OC	C=CC[CH]C(=O)OC + [H]	395.4
tert-butyl	COC(=O)CC(C)(C)C	COC(=O)[CH]C(C)(C)C + [H]	396.3
cyanomethyl	COC(=O)CCC#N	COC(=O)[CH]CC#N + [H]	402.3
H	COC(C)=O	[CH2]C(=O)OC + [H]	412.1

substituent	molecule	product	bond dissociation enthalpy (kJ/mol)
methylthio	CSCC(=O)COP(=O)(O)O	[CH2]SC + O=[C]COP(=O)(O)O	336.2
methoxy	COCC(=O)COP(=O)(O)O	[CH2]OC + O=[C]COP(=O)(O)O	346.9
methoxycarbonyl	COC(=O)CC(=O)COP(=O)(O)O	[CH2]C(=O)OC + O=[C]COP(=O)(O)O	348.9
hydroxy	O=C(CO)COP(=O)(O)O	O=[C]COP(=O)(O)O + [CH2]O	352.0
methyl	CCC(=O)COP(=O)(O)O	[CH2]C + O=[C]COP(=O)(O)O	367.2
ethyl	CCCC(=O)COP(=O)(O)O	[CH2]CC + O=[C]COP(=O)(O)O	369.9
H	CC(=O)COP(=O)(O)O	[CH3] + O=[C]COP(=O)(O)O	370.0